## Reaction enthalpies from bond strengths, calculated (isolated molecules, 298.15 K, bond dissociation enthalpies in kcal/mol, ±0.6 kcal/mol)

CC(=O)Nc1ccc2nc[nH]c2c1 + hydrogen, [H][H] → acetamide, CC(N)=O + c1ccc2[nH]cnc2c1: ΔH -10.1 kcal/mol
  broken: N-C in CC(=O)Nc1ccc2nc[nH]c2c1 110.5, H-H in hydrogen, [H][H] 104.1
  formed: N-H in acetamide, CC(N)=O 111.6, C-H in c1ccc2[nH]cnc2c1 113.1